Computed conformers (gas phase, atoms numbered as in the SMILES, hydrogens last, ±0.1 kcal/mol):

**COC(=O)/C=C/C=C\C=C/c1ccc(Cl)cc1**

conformer  shape                                                                                           ΔE (kcal/mol)
1          C1-O2-C3-O4 0°; O2-C3-C5-C6 -180°; C5-C6-C7-C8 -180°; C7-C8-C9-C10 -173°; C9-C10-C11-C12 -144°  0.00
2          C1-O2-C3-O4 1°; O2-C3-C5-C6 -1°; C5-C6-C7-C8 178°; C7-C8-C9-C10 173°; C9-C10-C11-C12 -39°       0.72
3          C1-O2-C3-O4 -2°; O2-C3-C5-C6 -175°; C5-C6-C7-C8 -162°; C7-C8-C9-C10 47°; C9-C10-C11-C12 46°     2.11
4          C1-O2-C3-O4 -3°; O2-C3-C5-C6 -3°; C5-C6-C7-C8 167°; C7-C8-C9-C10 -45°; C9-C10-C11-C12 146°      2.89

**COC(=O)/C=C/C=C\C=C\c1ccc(Cl)cc1**

conformer  shape                                                                                         ΔE (kcal/mol)
1          C1-O2-C3-O4 0°; O2-C3-C5-C6 179°; C5-C6-C7-C8 180°; C7-C8-C9-C10 -179°; C9-C10-C11-C12 -177°  0.00
2          C1-O2-C3-O4 0°; O2-C3-C5-C6 -1°; C5-C6-C7-C8 179°; C7-C8-C9-C10 -179°; C9-C10-C11-C12 8°      0.82
3          C1-O2-C3-O4 0°; O2-C3-C5-C6 0°; C5-C6-C7-C8 179°; C7-C8-C9-C10 -180°; C9-C10-C11-C12 8°       0.82
4          C1-O2-C3-O4 0°; O2-C3-C5-C6 178°; C5-C6-C7-C8 -38°; C7-C8-C9-C10 176°; C9-C10-C11-C12 -177°   3.35
5          C1-O2-C3-O4 0°; O2-C3-C5-C6 -179°; C5-C6-C7-C8 171°; C7-C8-C9-C10 -36°; C9-C10-C11-C12 170°   3.53

**CO/C=C/C=C/C=C/B(O)O**

conformer  shape                                                                                         ΔE (kcal/mol)
1          C1-O2-C3-C4 0°; C3-C4-C5-C6 180°; C5-C6-C7-C8 180°; C7-C8-B9-O10 -1°; C8-B9-O10-H21 180°      0.00
2          C1-O2-C3-C4 0°; C3-C4-C5-C6 -180°; C5-C6-C7-C8 -180°; C7-C8-B9-O10 0°; C8-B9-O10-H21 0°       0.40
3          C1-O2-C3-C4 177°; C3-C4-C5-C6 -180°; C5-C6-C7-C8 -179°; C7-C8-B9-O10 1°; C8-B9-O10-H21 -179°  4.59
4          C1-O2-C3-C4 -3°; C3-C4-C5-C6 -32°; C5-C6-C7-C8 179°; C7-C8-B9-O10 178°; C8-B9-O10-H21 -180°   5.90

**CO/C=C/C=C/C=C\B(O)O**

conformer  shape                                                                                        ΔE (kcal/mol)
1          C1-O2-C3-C4 0°; C3-C4-C5-C6 179°; C5-C6-C7-C8 179°; C7-C8-B9-O10 0°; C8-B9-O10-H21 -180°     0.00
2          C1-O2-C3-C4 0°; C3-C4-C5-C6 180°; C5-C6-C7-C8 -176°; C7-C8-B9-O10 33°; C8-B9-O10-H21 5°      1.15
3          C1-O2-C3-C4 -178°; C3-C4-C5-C6 180°; C5-C6-C7-C8 180°; C7-C8-B9-O10 1°; C8-B9-O10-H21 -180°  2.04

**CO/C=C/C=C\C=C\B(O)O**

conformer  shape                                                                                        ΔE (kcal/mol)
1          C1-O2-C3-C4 0°; C3-C4-C5-C6 180°; C5-C6-C7-C8 180°; C7-C8-B9-O10 -180°; C8-B9-O10-H21 0°     0.00
2          C1-O2-C3-C4 0°; C3-C4-C5-C6 -179°; C5-C6-C7-C8 179°; C7-C8-B9-O10 -3°; C8-B9-O10-H21 -1°     0.87
3          C1-O2-C3-C4 174°; C3-C4-C5-C6 180°; C5-C6-C7-C8 -180°; C7-C8-B9-O10 0°; C8-B9-O10-H21 -180°  2.19

**CO/C=C/C=C/C=C/C(=O)O**

conformer  shape                                                                                             ΔE (kcal/mol)
1          C1-O2-C3-C4 0°; C3-C4-C5-C6 180°; C5-C6-C7-C8 -180°; C7-C8-C9-O10 0°; C8-C9-O11-H21 -180°         0.00
2          C1-O2-C3-C4 0°; C3-C4-C5-C6 -180°; C5-C6-C7-C8 -180°; C7-C8-C9-O10 180°; C8-C9-O11-H21 -180°      0.35
3          C1-O2-C3-C4 175°; C3-C4-C5-C6 179°; C5-C6-C7-C8 179°; C7-C8-C9-O10 0°; C8-C9-O11-H21 -180°        1.84
4          C1-O2-C3-C4 -174°; C3-C4-C5-C6 -179°; C5-C6-C7-C8 -179°; C7-C8-C9-O10 -179°; C8-C9-O11-H21 -180°  2.25
5          C1-O2-C3-C4 2°; C3-C4-C5-C6 29°; C5-C6-C7-C8 180°; C7-C8-C9-O10 0°; C8-C9-O11-H21 180°            3.35